## Reaction thermochemistry, computed (isolated molecules, 298.15 K, from a machine-learned potential, ±3 kJ/mol)

| reaction | heat of reaction (kJ/mol) |
| --- | --- |
| O=Cc1cc(Cl)on1 + hydrogen cyanide (C#N) → N#CC(O)c1cc(Cl)on1 | -42.4 |
| O=Cc1cc(Cl)on1 + water (O) → OC(O)c1cc(Cl)on1 | -24.8 |
| O=Cc1cc(Cl)on1 + methanol (CO) → COC(O)c1cc(Cl)on1 | -46.1 |
| O=Cc1cc(Cl)on1 + chlorine (ClCl) → O=Cc1noc(Cl)c1Cl + hydrogen chloride (Cl) | -91.7 |
| O=Cc1cc(Cl)on1 + hydroxylamine (NO) → ON=Cc1cc(Cl)on1 + water (O) | -64.0 |
| O=Cc1cc(Cl)on1 + methylamine (CN) → CN=Cc1cc(Cl)on1 + water (O) | -34.2 |
| O=Cc1cc(Cl)on1 + nitric acid (O[N+](=O)[O-]) → O=Cc1noc(Cl)c1[N+](=O)[O-] + water (O) | -63.9 |